Tautomers (calculated, gas phase, 298.15 K, ±0.4 kcal/mol):

tautomer A: tautomer B; ΔH (A to B) (kcal/mol); ΔG (A to B) (kcal/mol)
C[N+](C)([O-])CC=[N+]([O-])O: C[N+](C)([O-])CC[N+](=O)[O-]; -4.6; -5.6